## Computed conformers (isolated molecules, atoms numbered as in the SMILES, hydrogens last, ±0.4 kJ/mol)

### CS(=O)(=O)C/C=N\CS

conformer: shape | relative energy (kJ/mol)
- 1: C1-S2-C5-C6 -56°; S2-C5-C6-N7 -90°; C6-N7-C8-S9 -81°; N7-C8-S9-H18 -56° | 0.0
- 2: C1-S2-C5-C6 -175°; S2-C5-C6-N7 -95°; C6-N7-C8-S9 -83°; N7-C8-S9-H18 -55° | 0.3
- 3: C1-S2-C5-C6 -51°; S2-C5-C6-N7 -87°; C6-N7-C8-S9 119°; N7-C8-S9-H18 -81° | 0.8
- 4: C1-S2-C5-C6 65°; S2-C5-C6-N7 -119°; C6-N7-C8-S9 -80°; N7-C8-S9-H18 -57° | 1.3

### CP(C)c1cccc(/C=C/[Si](C)(C)C)c1

- 1: C1-P2-C4-C5 -46°; C7-C8-C9-C10 -170°; C9-C10-Si11-C12 1° | 0.0
- 2: C1-P2-C4-C5 -107°; C7-C8-C9-C10 -5°; C9-C10-Si11-C12 -124° | 0.5
- 3: C1-P2-C4-C5 176°; C7-C8-C9-C10 -167°; C9-C10-Si11-C12 -119° | 0.5
- 4: C1-P2-C4-C5 174°; C7-C8-C9-C10 -5°; C9-C10-Si11-C12 119° | 0.7
- 5: C1-P2-C4-C5 -135°; C7-C8-C9-C10 161°; C9-C10-Si11-C12 -176° | 5.5

### CP(C)c1cccc(/C=C\[Si](C)(C)C)c1

- 1: C1-P2-C4-C5 -124°; C7-C8-C9-C10 138°; C9-C10-Si11-C12 -148° | 0.0
- 2: C1-P2-C4-C5 -6°; C7-C8-C9-C10 138°; C9-C10-Si11-C12 -150° | 0.7
- 3: C1-P2-C4-C5 174°; C7-C8-C9-C10 -140°; C9-C10-Si11-C12 28° | 1.1
- 4: C1-P2-C4-C5 -108°; C7-C8-C9-C10 -132°; C9-C10-Si11-C12 26° | 1.8

### COCOC(=S)CC1CCC1

- 1: C1-O2-C3-O4 -71°; O2-C3-O4-C5 177°; C3-O4-C5-S6 2°; O4-C5-C7-C8 84°; C5-C7-C8-C9 -174° | 0.0
- 2: C1-O2-C3-O4 72°; O2-C3-O4-C5 -177°; C3-O4-C5-S6 -1°; O4-C5-C7-C8 -70°; C5-C7-C8-C9 -66° | 0.6
- 3: C1-O2-C3-O4 72°; O2-C3-O4-C5 176°; C3-O4-C5-S6 0°; O4-C5-C7-C8 70°; C5-C7-C8-C9 172° | 0.7
- 4: C1-O2-C3-O4 72°; O2-C3-O4-C5 178°; C3-O4-C5-S6 1°; O4-C5-C7-C8 88°; C5-C7-C8-C9 -172° | 1.1
- 5: C1-O2-C3-O4 -71°; O2-C3-O4-C5 -177°; C3-O4-C5-S6 -1°; O4-C5-C7-C8 -83°; C5-C7-C8-C9 173° | 1.2

### CO/C(CCCl)=N\CCC(=O)O

- 1: C1-O2-C3-C4 0°; O2-C3-C4-C5 -178°; C3-C4-C5-Cl6 -180°; C3-N7-C8-C9 -168°; N7-C8-C9-C10 -60°; hydrogen bond O12-H···N7 1.79 Å | 0.0
- 2: C1-O2-C3-C4 -3°; O2-C3-C4-C5 179°; C3-C4-C5-Cl6 -180°; C3-N7-C8-C9 -173°; N7-C8-C9-C10 67° | 1.1
- 3: C1-O2-C3-C4 -1°; O2-C3-C4-C5 -110°; C3-C4-C5-Cl6 64°; C3-N7-C8-C9 -169°; N7-C8-C9-C10 -60°; hydrogen bond O12-H···N7 1.79 Å | 4.2
- 4: C1-O2-C3-C4 -2°; O2-C3-C4-C5 172°; C3-C4-C5-Cl6 -72°; C3-N7-C8-C9 169°; N7-C8-C9-C10 63°; hydrogen bond O12-H···N7 1.85 Å | 4.3
- 5: C1-O2-C3-C4 8°; O2-C3-C4-C5 178°; C3-C4-C5-Cl6 179°; C3-N7-C8-C9 -85°; N7-C8-C9-C10 -177° | 4.7

### NC(=O)c1cccnc1CCl

- 1: H12-N1-C2-O3 6°; N1-C2-C4-C5 147°; N8-C9-C10-Cl11 -91° | 0.0
- 2: H12-N1-C2-O3 160°; N1-C2-C4-C5 -45°; N8-C9-C10-Cl11 109° | 4.0
- 3: H12-N1-C2-O3 9°; N1-C2-C4-C5 -31°; N8-C9-C10-Cl11 -85° | 13.5
- 4: H12-N1-C2-O3 159°; N1-C2-C4-C5 133°; N8-C9-C10-Cl11 114° | 15.9